**Computed vibrations of CN(C)/C=N/Cc1ccc(Cl)cc1, C10H13ClN2 (gas phase, harmonic)**

Frequencies (harmonic, cm-1): 10, 28, 59, 100, 132, 160, 199, 217, 221, 271, 292, 330, 371, 396, 415, 451, 470, 500, 634, 651, 676, 721, 815, 838, 845, 899, 958, 983, 987, 1018, 1035, 1080, 1089, 1117, 1123, 1131, 1133, 1176, 1192, 1228, 1253, 1297, 1303, 1323, 1374, 1401, 1431, 1443, 1447, 1474, 1489, 1491, 1496, 1516, 1530, 1539, 1622, 1646, 1717, 2967, 2998, 3007, 3029, 3035, 3086, 3099, 3132, 3158, 3173, 3200, 3210, 3214
Zero-point energy: 5.831 eV
Entropy at 298.15 K (vibrations below 60 cm^-1 counted as 60): 482.4 J/(mol K)
Rotational constants (GHz): 1.909, 0.239, 0.228